Calculated conformers (isolated molecules, atoms numbered as in the SMILES, hydrogens last, from a machine-learned potential, ±0.004 eV)

O=C(Nc1ncon1)N(CCc1ccccc1)c1nccnn1:

conformer	shape	relative energy (eV)
1	O1-C2-N3-C4 0°; C2-N3-C4-N5 179°; O1-C2-N9-C10 -2°; C2-N9-C10-C11 -81°; N9-C10-C11-C12 -60°; hydrogen bond N3-H···N23 1.79 Å	0.000
2	O1-C2-N3-C4 2°; C2-N3-C4-N5 -180°; O1-C2-N9-C10 2°; C2-N9-C10-C11 -86°; N9-C10-C11-C12 178°; hydrogen bond N3-H···N23 1.81 Å	0.058
3	O1-C2-N3-C4 0°; C2-N3-C4-N5 -179°; O1-C2-N9-C10 3°; C2-N9-C10-C11 78°; N9-C10-C11-C12 53°; hydrogen bond N3-H···N19 1.81 Å	0.063
4	O1-C2-N3-C4 0°; C2-N3-C4-N5 177°; O1-C2-N9-C10 -4°; C2-N9-C10-C11 -78°; N9-C10-C11-C12 -52°; hydrogen bond N3-H···N19 1.81 Å	0.064
5	O1-C2-N3-C4 -1°; C2-N3-C4-N5 5°; O1-C2-N9-C10 -3°; C2-N9-C10-C11 -81°; N9-C10-C11-C12 -60°; hydrogen bond N3-H···N23 1.77 Å	0.080

CC(=O)N1C[C@H]1P(C)C:

conformer	shape	relative energy (eV)
1	C1-C2-N4-C5 56°; C5-C6-P7-C8 162°	0.000
2	C1-C2-N4-C5 -72°; C5-C6-P7-C8 -108°	0.005
3	C1-C2-N4-C5 150°; C5-C6-P7-C8 -104°	0.014
4	C1-C2-N4-C5 150°; C5-C6-P7-C8 19°	0.036